Heats of reaction (computed, isolated molecules, 298.15 K, ±3 kJ/mol)

reaction                                                                      reaction enthalpy (kJ/mol)  Gibbs energy of reaction (kJ/mol)
CCC1CCC(N)CS1 + ClCl (chlorine) ⇌ CCC1(Cl)CCC(N)CS1 + Cl (hydrogen chloride)  -133                        -127
CCC1CCC(N)CS1 + C (methane) ⇌ CC (ethane) + CC1CCC(N)CS1                      10                          7